**Effects of one substituent, calculated (gas phase, 298.15 K, ±0.02 eV)**

Bond dissociation enthalpy

{"substituent": "methoxy", "molecule": "COCCC(C)N=[N+]=[N-]", "product": "[CH2]C(CCOC)N=[N+]=[N-] + [H]", "bond_dissociation_enthalpy_ev": 4.440}
{"substituent": "amino", "molecule": "CC(CCN)N=[N+]=[N-]", "product": "[CH2]C(CCN)N=[N+]=[N-] + [H]", "bond_dissociation_enthalpy_ev": 4.454}
{"substituent": "dimethylamino", "molecule": "CC(CCN(C)C)N=[N+]=[N-]", "product": "[CH2]C(CCN(C)C)N=[N+]=[N-] + [H]", "bond_dissociation_enthalpy_ev": 4.455}
{"substituent": "cyclopropyl", "molecule": "CC(CCC1CC1)N=[N+]=[N-]", "product": "[CH2]C(CCC1CC1)N=[N+]=[N-] + [H]", "bond_dissociation_enthalpy_ev": 4.457}
{"substituent": "H", "molecule": "CCC(C)N=[N+]=[N-]", "product": "[CH2]C(CC)N=[N+]=[N-] + [H]", "bond_dissociation_enthalpy_ev": 4.463}
{"substituent": "carboxy", "molecule": "CC(CCC(=O)O)N=[N+]=[N-]", "product": "[CH2]C(CCC(=O)O)N=[N+]=[N-] + [H]", "bond_dissociation_enthalpy_ev": 4.464}
{"substituent": "cyano", "molecule": "CC(CCC#N)N=[N+]=[N-]", "product": "[CH2]C(CCC#N)N=[N+]=[N-] + [H]", "bond_dissociation_enthalpy_ev": 4.465}
{"substituent": "ethyl", "molecule": "CCCCC(C)N=[N+]=[N-]", "product": "[CH2]C(CCCC)N=[N+]=[N-] + [H]", "bond_dissociation_enthalpy_ev": 4.473}

Deprotonation enthalpy

{"substituent": "nitro", "molecule": "O=[N+]([O-])CCCF", "product": "O=[N+]([O-])[CH-]CCF", "deprotonation_enthalpy_ev": 15.178}
{"substituent": "peroxycarboxy", "molecule": "O=C(CCCF)OO", "product": "O=C([CH-]CCF)OO", "deprotonation_enthalpy_ev": 15.316}
{"substituent": "formyl", "molecule": "O=CCCCF", "product": "O=C[CH-]CCF", "deprotonation_enthalpy_ev": 15.531}
{"substituent": "acetyl", "molecule": "CC(=O)CCCF", "product": "CC(=O)[CH-]CCF", "deprotonation_enthalpy_ev": 15.645}
{"substituent": "methylsulfonyl", "molecule": "CS(=O)(=O)CCCF", "product": "CS(=O)(=O)[CH-]CCF", "deprotonation_enthalpy_ev": 15.697}
{"substituent": "carboxy", "molecule": "O=C(O)CCCF", "product": "O=C(O)[CH-]CCF", "deprotonation_enthalpy_ev": 15.737}
{"substituent": "methoxycarbonyl", "molecule": "COC(=O)CCCF", "product": "COC(=O)[CH-]CCF", "deprotonation_enthalpy_ev": 15.862}
{"substituent": "cyano", "molecule": "N#CCCCF", "product": "N#C[CH-]CCF", "deprotonation_enthalpy_ev": 15.972}
{"substituent": "carbamoyl", "molecule": "NC(=O)CCCF", "product": "NC(=O)[CH-]CCF", "deprotonation_enthalpy_ev": 16.001}